# Reaction enthalpies from bond strengths, calculated (gas phase, 298.15 K, bond dissociation enthalpies in kcal/mol, machine-learned potential, ±0.5 kcal/mol)

CC(=O)NCC(C)OC(=O)CCC(=O)O + chlorine (ClCl) → hydrogen chloride (Cl) + CC(CNC(=O)CCl)OC(=O)CCC(=O)O: ΔH -27.6 kcal/mol
  broken: H-C in CC(=O)NCC(C)OC(=O)CCC(=O)O 100.1, Cl-Cl in chlorine (ClCl) 57.8
  formed: H-Cl in hydrogen chloride (Cl) 103.0, C-Cl in CC(CNC(=O)CCl)OC(=O)CCC(=O)O 82.5

COC(=O)CC=CCC(C)=O + water (O) → methyl hydroperoxide (COO) + CC(=O)CC=CCC=O: ΔH 85.6 kcal/mol
  broken: O-C in COC(=O)CC=CCC(C)=O 100.5, O-H in water (O) 118.6
  formed: O-O in methyl hydroperoxide (COO) 44.1, C-H in CC(=O)CC=CCC=O 89.4

OC(Cl)CF + ammonia (N) → NCF + OCCl: ΔH 4.2 kcal/mol
  broken: C-C in OC(Cl)CF 88.3, N-H in ammonia (N) 107.2
  formed: C-N in NCF 95.8, C-H in OCCl 95.5